# Bond dissociation enthalpies (calculated, gas phase, 298.15 K, some bonds left out, from a machine-learned potential, ±0.6 kcal/mol)

## CN(C)C1CCC(CN)CC1Cc1ccccc1

bond: radicals formed, bond dissociation enthalpy (kcal/mol)
- C-N: [CH3] (methyl radical) + C[N]C1CCC(CN)CC1Cc1ccccc1, 76.3
- C-N: C[N]C + NCC1CC[CH]C(Cc2ccccc2)C1, 77.8
- C-C: CN(C)C1CC[CH]CC1Cc1ccccc1 + [CH2]N, 81.7
- C-N: [CH2]C1CCC(N(C)C)C(Cc2ccccc2)C1 + [NH2] (amino radical), 85.6
- C-C: CN(C)C1[CH]CC(CN)CC1 + [CH2]c1ccccc1 (benzyl radical), 77.4
- C-C: [CH2]C1CC(CN)CCC1N(C)C + [c]1ccccc1 (phenyl radical), 104.1
- C-H: [CH2]N(C)C1CCC(CN)CC1Cc1ccccc1 + [H] (hydrogen atom), 90.8
- C-H: CN(C)[C]1CCC(CN)CC1Cc1ccccc1 + [H] (hydrogen atom), 92.2
- C-H: CN(C)C1[CH]CC(CN)CC1Cc1ccccc1 + [H] (hydrogen atom), 98.7
- C-H: CN(C)C1C[CH]C(CN)CC1Cc1ccccc1 + [H] (hydrogen atom), 98.9
- C-H: CN(C)C1CC[C](CN)CC1Cc1ccccc1 + [H] (hydrogen atom), 97.6
- C-H: CN(C)C1CCC([CH]N)CC1Cc1ccccc1 + [H] (hydrogen atom), 92.1
- N-H: CN(C)C1CCC(C[NH])CC1Cc1ccccc1 + [H] (hydrogen atom), 99.1
- C-H: CN(C)C1CCC(CN)[CH]C1Cc1ccccc1 + [H] (hydrogen atom), 99.3
- C-H: CN(C)C1CCC(CN)C[C]1Cc1ccccc1 + [H] (hydrogen atom), 97.3
- C-H: CN(C)C1CCC(CN)CC1[CH]c1ccccc1 + [H] (hydrogen atom), 88.3
- C-H: CN(C)C1CCC(CN)CC1Cc1[c]cccc1 + [H] (hydrogen atom), 112.5
- C-H: CN(C)C1CCC(CN)CC1Cc1c[c]ccc1 + [H] (hydrogen atom), 112.3
- C-H: CN(C)C1CCC(CN)CC1Cc1cc[c]cc1 + [H] (hydrogen atom), 112.8

## CC(=O)CC(CCCN)Cc1ccccc1

- C-C: [CH3] (methyl radical) + NCCCC(C[C]=O)Cc1ccccc1, 84.7
- C-C: C[C]=O (acetyl radical) + [CH2]C(CCCN)Cc1ccccc1, 85.1
- C-C: [CH2]C(C)=O + NCCC[CH]Cc1ccccc1, 84.5
- C-C: CC(=O)C[CH]Cc1ccccc1 + [CH2]CCN, 88.2
- C-C: [CH2]C(CC(C)=O)Cc1ccccc1 + [CH2]CN, 89.8
- C-C: [CH2]CC(CC(C)=O)Cc1ccccc1 + [CH2]N, 81.9
- C-N: [CH2]CCC(CC(C)=O)Cc1ccccc1 + [NH2] (amino radical), 86.1
- C-C: CC(=O)C[CH]CCCN + [CH2]c1ccccc1 (benzyl radical), 76.1
- C-C: [CH2]C(CCCN)CC(C)=O + [c]1ccccc1 (phenyl radical), 104.4
- C-H: [CH2]C(=O)CC(CCCN)Cc1ccccc1 + [H] (hydrogen atom), 97.7
- C-H: CC(=O)[CH]C(CCCN)Cc1ccccc1 + [H] (hydrogen atom), 92.0
- C-H: CC(=O)C[C](CCCN)Cc1ccccc1 + [H] (hydrogen atom), 96.8
- C-H: CC(=O)CC([CH]CCN)Cc1ccccc1 + [H] (hydrogen atom), 97.1
- C-H: CC(=O)CC(C[CH]CN)Cc1ccccc1 + [H] (hydrogen atom), 99.5
- C-H: CC(=O)CC(CC[CH]N)Cc1ccccc1 + [H] (hydrogen atom), 92.9
- N-H: CC(=O)CC(CCC[NH])Cc1ccccc1 + [H] (hydrogen atom), 100.3
- C-H: CC(=O)CC([CH]c1ccccc1)CCCN + [H] (hydrogen atom), 89.7
- C-H: CC(=O)CC(CCCN)Cc1[c]cccc1 + [H] (hydrogen atom), 112.3
- C-H: CC(=O)CC(CCCN)Cc1c[c]ccc1 + [H] (hydrogen atom), 112.1
- C-H: CC(=O)CC(CCCN)Cc1cc[c]cc1 + [H] (hydrogen atom), 112.9

## C#Cc1ccc2ccc(C3CC3)nc2c1

- C-C: [C]#C + [c]1ccc2ccc(C3CC3)nc2c1, 139.6
- C-C: C#Cc1ccc2cc[c]nc2c1 + [CH]1CC1, 110.3
- C-H: [C]#Cc1ccc2ccc(C3CC3)nc2c1 + [H] (hydrogen atom), 130.7
- C-H: C#Cc1[c]cc2ccc(C3CC3)nc2c1 + [H] (hydrogen atom), 114.3
- C-H: C#Cc1c[c]c2ccc(C3CC3)nc2c1 + [H] (hydrogen atom), 112.9
- C-H: C#Cc1ccc2[c]cc(C3CC3)nc2c1 + [H] (hydrogen atom), 112.4
- C-H: C#Cc1ccc2c[c]c(C3CC3)nc2c1 + [H] (hydrogen atom), 113.0
- C-H: C#Cc1ccc2ccc([C]3CC3)nc2c1 + [H] (hydrogen atom), 100.8
- C-H: C#Cc1ccc2ccc(C3[CH]C3)nc2c1 + [H] (hydrogen atom), 110.4
- C-H: C#Cc1[c]c2nc(C3CC3)ccc2cc1 + [H] (hydrogen atom), 116.1

## CS(=O)(=O)CC(=O)C=CCBr

- C-S: [CH3] (methyl radical) + O=C(C=CCBr)C[S](=O)=O, 74.4
- C-S: C[S](=O)=O + [CH2]C(=O)C=CCBr, 64.8
- C-C: [CH2]S(C)(=O)=O + O=[C]C=CCBr, 85.8
- C-C: CS(=O)(=O)C[C]=O + [CH]=CCBr, 99.7
- C-C: [CH]=CC(=O)CS(C)(=O)=O + [CH2]Br, 101.0
- C-Br: [CH2]C=CC(=O)CS(C)(=O)=O + [Br] (bromine atom), 52.2
- C-H: [CH2]S(=O)(=O)CC(=O)C=CCBr + [H] (hydrogen atom), 104.6
- C-H: CS(=O)(=O)[CH]C(=O)C=CCBr + [H] (hydrogen atom), 99.5
- C-H: CS(=O)(=O)CC(=O)[C]=CCBr + [H] (hydrogen atom), 108.6
- C-H: CS(=O)(=O)CC(=O)C=[C]CBr + [H] (hydrogen atom), 110.7
- C-H: CS(=O)(=O)CC(=O)C=C[CH]Br + [H] (hydrogen atom), 82.9

## C=CN(NC(C)=O)C(=O)O

- C-N: [CH]=C (vinyl radical) + CC(=O)N[N]C(=O)O, 82.4
- N-N: C=C[N]C(=O)O + CC([NH])=O, 65.7
- C-N: C=CN([NH])C(=O)O + C[C]=O (acetyl radical), 75.2
- C-C: C=CN(N[C]=O)C(=O)O + [CH3] (methyl radical), 90.5
- C-N: C=C[N]NC(C)=O + O=[C]O, 71.5
- C-O: C=CN([C]=O)NC(C)=O + [OH] (hydroxyl radical), 108.9
- C-H: [CH]=CN(NC(C)=O)C(=O)O + [H] (hydrogen atom), 114.2
- C-H: C=[C]N(NC(C)=O)C(=O)O + [H] (hydrogen atom), 112.1
- N-H: C=CN([N]C(C)=O)C(=O)O + [H] (hydrogen atom), 92.1
- C-H: [CH2]C(=O)NN(C=C)C(=O)O + [H] (hydrogen atom), 98.7
- O-H: C=CN(NC(C)=O)C([O])=O + [H] (hydrogen atom), 109.5

## Cn1cnc2c(CC#CC3CCC3)cc(C[N+](=O)[O-])c(B(O)O)c21

- C-N: [CH3] (methyl radical) + O=[N+]([O-])Cc1cc(CC#CC2CCC2)c2c(c1B(O)O)[N]C=N2, 85.1
- C-C: Cn1cnc2[c]cc(C[N+](=O)[O-])c(B(O)O)c21 + [CH2]C#CC1CCC1, 95.1
- C-C: [CH2]c1cc(C[N+](=O)[O-])c(B(O)O)c2c1ncn2C + [C]#CC1CCC1, 111.6
- C-C: [C]#CCc1cc(C[N+](=O)[O-])c(B(O)O)c2c1ncn2C + [CH]1CCC1, 126.0
- C-C: Cn1cnc2c(CC#CC3CCC3)c[c]c(B(O)O)c21 + [CH2][N+](=O)[O-], 103.3
- C-B: Cn1cnc2c(CC#CC3CCC3)cc(C[N+](=O)[O-])[c]c21 + O[B]O, 121.2
- B-O: Cn1cnc2c(CC#CC3CCC3)cc(C[N+](=O)[O-])c([B]O)c21 + [OH] (hydroxyl radical), 154.2
- C-H: [CH2]n1cnc2c(CC#CC3CCC3)cc(C[N+](=O)[O-])c(B(O)O)c21 + [H] (hydrogen atom), 95.8
- C-H: Cn1[c]nc2c(CC#CC3CCC3)cc(C[N+](=O)[O-])c(B(O)O)c21 + [H] (hydrogen atom), 116.1
- C-H: Cn1cnc2c([CH]C#CC3CCC3)cc(C[N+](=O)[O-])c(B(O)O)c21 + [H] (hydrogen atom), 78.5
- C-H: Cn1cnc2c(CC#C[C]3CCC3)cc(C[N+](=O)[O-])c(B(O)O)c21 + [H] (hydrogen atom), 88.3
- C-H: Cn1cnc2c(CC#CC3[CH]CC3)cc(C[N+](=O)[O-])c(B(O)O)c21 + [H] (hydrogen atom), 101.4
- C-H: Cn1cnc2c(CC#CC3C[CH]C3)cc(C[N+](=O)[O-])c(B(O)O)c21 + [H] (hydrogen atom), 100.4
- C-H: Cn1cnc2c(CC#CC3CCC3)[c]c(C[N+](=O)[O-])c(B(O)O)c21 + [H] (hydrogen atom), 114.3
- C-H: Cn1cnc2c(CC#CC3CCC3)cc([CH][N+](=O)[O-])c(B(O)O)c21 + [H] (hydrogen atom), 92.3
- O-H: Cn1cnc2c(CC#CC3CCC3)cc(C[N+](=O)[O-])c(B([O])O)c21 + [H] (hydrogen atom), 117.1

## NC1CNCNC1

- C-N: [NH2] (amino radical) + [CH]1CNCNC1, 88.5
- N-H: [NH]C1CNCNC1 + [H] (hydrogen atom), 100.7
- C-H: N[C]1CNCNC1 + [H] (hydrogen atom), 93.4
- C-H: NC1[CH]NCNC1 + [H] (hydrogen atom), 93.1
- N-H: NC1C[N]CNC1 + [H] (hydrogen atom), 96.2
- C-H: NC1CN[CH]NC1 + [H] (hydrogen atom), 91.3